# Calculated reaction thermochemistry (gas phase, 298.15 K, ±3 kJ/mol)

reaction                                                                                type                                                   reaction enthalpy (kJ/mol)
OCC(O)CC(F)(F)F + chlorine, ClCl = OCC(O)C(Cl)C(F)(F)F + hydrogen chloride, Cl          chlorination of a saturated carbon                     -97
OCC(O)CC(F)(F)F + methane, C = CCC(O)CO + fluoroform, FC(F)F                            exchange of groups with methane                        38
OCC(O)CC(F)(F)F = O=C(CO)CC(F)(F)F + hydrogen, [H][H]                                   loss of hydrogen from the alcohol                      74
OCC(O)CC(F)(F)F = C=C(O)CC(F)(F)F + water, O                                            loss of water                                          27
OCC(O)CC(F)(F)F + methane, C = CC(O)CC(F)(F)F + methanol, CO                            exchange of groups with methane                        26
OCC(O)CC(F)(F)F + chlorine, ClCl = OC(Cl)C(O)CC(F)(F)F + hydrogen chloride, Cl          chlorination of a saturated carbon                     -140
OCC(O)CC(F)(F)F = O=CC(O)CC(F)(F)F + hydrogen, [H][H]                                   loss of hydrogen from the alcohol                      83
OCC(O)CC(F)(F)F = OCC=CC(F)(F)F + water, O                                              loss of water                                          61
O=S(=O)(CBr)NCF + chlorine, ClCl = O=S(=O)(CBr)NC(F)Cl + hydrogen chloride, Cl          chlorination of a saturated carbon                     -111
O=S(=O)(CBr)NCF + chlorine, ClCl = O=S(=O)(NCF)C(Cl)Br + hydrogen chloride, Cl          chlorination of a saturated carbon                     -90
O=S(=O)(CBr)NCF + ammonia, N = NCS(=O)(=O)NCF + hydrogen bromide, Br                    exchange of bromine for amino                          -6
O=S(=O)(CBr)NCF + hydrogen chloride, Cl = O=S(=O)(CCl)NCF + hydrogen bromide, Br        exchange of bromine for chlorine                       10
COC(=O)OCCC#N + methane, C = CCC#N + dimethyl carbonate, COC(=O)OC                      exchange of groups with methane                        15
COC(=O)OCCC#N + chlorine, ClCl = N#CCCOC(=O)OCCl + hydrogen chloride, Cl                chlorination of a saturated carbon                     -115
COC(=O)OCCC#N + water, O = methanol, CO + N#CCCOC(=O)O                                  hydrolysis of the C(=O)-O bond                         21
COC(=O)OCCC#N + methane, C = acetonitrile, CC#N + CCOC(=O)OC                            exchange of groups with methane                        0
COC(=O)OCCC#N + chlorine, ClCl = COC(=O)OCC(Cl)C#N + hydrogen chloride, Cl              chlorination of a saturated carbon                     -96
COC(=O)OCCC#N + water, O = COC(=O)O + N#CCCO                                            hydrolysis of the C(=O)-O bond                         11
COC(=O)OCCC#N + water, O = COC(=O)OCCC(N)=O                                             addition of water to the C≡N bond                      -77
C=CCC(C)CC=O + chlorine, ClCl = C=CCC(C)C(Cl)C=O + hydrogen chloride, Cl                chlorination of a saturated carbon                     -121
C=CCC(C)CC=O + hydrogen, [H][H] = CCCC(C)CC=O                                           hydrogenation of the C=C bond                          -123
C=CCC(C)CC=O + methane, C = 1-butene, C=CCC + CCCC=O                                    exchange of groups with methane                        18
C=CCC(C)CC=O + hydrogen bromide, Br = CC(Br)CC(C)CC=O                                   addition of hydrogen bromide to the C=C bond           -81
C=CCC(C)CC=O + methane, C = C=CCCCC=O + ethane, CC                                      exchange of groups with methane                        16
C=CCC(C)CC=O + methanol, CO = C=CCC(C)CC(O)OC                                           addition of methanol to the carbonyl group             -47
C=CCC(C)CC=O + hydroxylamine, NO = C=CCC(C)CC=NO + water, O                             oxime formation                                        -54
C=CCC(C)CC=O + water, O = CC(CC=O)CCCO                                                  addition of water to the C=C bond                      -41
O=CC=CCC(F)(F)F + hydrogen cyanide, C#N = N#CC(O)C=CCC(F)(F)F                           addition of hydrogen cyanide to the carbonyl group     -41
O=CC=CCC(F)(F)F + hydrogen peroxide, OO = O=C(O)C=CCC(F)(F)F + water, O                 oxidation of the C(=O)-H group with hydrogen peroxide  -364
O=CC=CCC(F)(F)F + hydrogen, [H][H] = O=CCCCC(F)(F)F                                     hydrogenation of the C=C bond                          -116
O=CC=CCC(F)(F)F + bromine, BrBr = O=CC(Br)C(Br)CC(F)(F)F                                addition of bromine to the C=C bond                    -88
O=CC=CCC(F)(F)F + water, O = O=CCC(O)CC(F)(F)F                                          addition of water to the C=C bond                      -41
O=CC=CCC(F)(F)F + hydrogen bromide, Br = O=CC(Br)CCC(F)(F)F                             addition of hydrogen bromide to the C=C bond           -57
O=CC=CCC(F)(F)F + hydrogen bromide, Br = O=CCC(Br)CC(F)(F)F                             addition of hydrogen bromide to the C=C bond           -51
O=CC=CCC(F)(F)F + hydroxylamine, NO = ON=CC=CCC(F)(F)F + water, O                       oxime formation                                        -60
CSc1ccnc(N)c1 + chlorine, ClCl = CSc1ccnc(N)c1Cl + hydrogen chloride, Cl                chlorination of the aromatic ring                      -113
CSc1ccnc(N)c1 + nitric acid, O[N+](=O)[O-] = CSc1ccnc(N)c1[N+](=O)[O-] + water, O       nitration of the aromatic ring with nitric acid        -102
CSc1ccnc(N)c1 + chlorine, ClCl = CSc1cc(N)ncc1Cl + hydrogen chloride, Cl                chlorination of the aromatic ring                      -107
CSc1ccnc(N)c1 + nitric acid, O[N+](=O)[O-] = CSc1cc(N)ncc1[N+](=O)[O-] + water, O       nitration of the aromatic ring with nitric acid        -99
CSc1ccnc(N)c1 + chlorine, ClCl = Nc1cc(SCCl)ccn1 + hydrogen chloride, Cl                chlorination of a saturated carbon                     -104
CSc1ccnc(N)c1 + hydrogen peroxide, OO = CS(=O)c1ccnc(N)c1 + water, O                    oxidation of the sulfur atom with hydrogen peroxide    -207
C#CCC(Cl)CCS + chlorine, ClCl = C#CCC(Cl)(Cl)CCS + hydrogen chloride, Cl                chlorination of a saturated carbon                     -110
C#CCC(Cl)CCS + hydrogen, [H][H] = C=CCC(Cl)CCS                                          hydrogenation of the C#C bond to C=C                   -169
C#CCC(Cl)CCS + water, O = C#CCC(O)CCS + hydrogen chloride, Cl                           exchange of chlorine for hydroxyl                      16
C#CCC(Cl)CCS = C#CCC=CCS + hydrogen chloride, Cl                                        loss of hydrogen chloride                              67
C#CCC(Cl)CCS + methane, C = C#CCC(Cl)CC + methanethiol, CS                              exchange of groups with methane                        16
C#CCC(Cl)CCS = C#CC=CCCS + hydrogen chloride, Cl                                        loss of hydrogen chloride                              57
C#CCC(Cl)CCS + chlorine, ClCl = C#CCC(Cl)C(Cl)CS + hydrogen chloride, Cl                chlorination of a saturated carbon                     -120
C#CCC(Cl)CCS + methane, C = ethylacetylene, C#CCC + SCCCCl                              exchange of groups with methane                        22
O=[N+]([O-])PCC1CO1 + chlorine, ClCl = O=[N+]([O-])PCC1(Cl)CO1 + hydrogen chloride, Cl  chlorination of a saturated carbon                     -123
O=[N+]([O-])PCC1CO1 + water, O = O=[N+]([O-])PCC(O)CO                                   opening of the epoxide with water                      -98
O=[N+]([O-])PCC1CO1 + chlorine, ClCl = O=[N+]([O-])PC(Cl)C1CO1 + hydrogen chloride, Cl  chlorination of a saturated carbon                     -106
O=[N+]([O-])PCC1CO1 + methane, C = methyloxirane, CC1CO1 + CP[N+](=O)[O-]               exchange of groups with methane                        8